Computed electron affinities of radicals (gas phase, 298.15 K, ±0.6 kcal/mol)

radical: anion, electron affinity (kcal/mol)
C=Cc1oc([NH])cc1O: C=Cc1oc([NH-])cc1O, 35.2
C=Cc1oc(N)cc1[O]: C=Cc1oc(N)cc1[O-], 38.3
[CH2]C(=O)Oc1cc(N)c(C=C)o1: C=Cc1oc(OC([CH2-])=O)cc1N, 55.5
C=Cc1oc(OC(C)=O)cc1[NH]: C=Cc1oc(OC(C)=O)cc1[NH-], 38.2
[CH2]C(=O)Nc1cc(Br)oc1Br: [CH2-]C(=O)Nc1cc(Br)oc1Br, 49.8
CC(=O)[N]c1cc(Br)oc1Br: CC(=O)[N-]c1cc(Br)oc1Br, 66.5
[CH2]C(=O)Nc1cc(Br)oc1C#N: [CH2-]C(=O)Nc1cc(Br)oc1C#N, 58.1
CC(=O)[N]c1cc(Br)oc1C#N: CC(=O)[N-]c1cc(Br)oc1C#N, 78.0
[CH2]C(=O)Nc1cc(C(C)C)c(F)o1: [CH2-]C(=O)Nc1cc(C(C)C)c(F)o1, 47.0
CC(=O)[N]c1cc(C(C)C)c(F)o1: CC(=O)[N-]c1cc(C(C)C)c(F)o1, 56.3
[CH2]C(=O)Nc1cc(C(F)(F)F)c([N+](=O)[O-])o1: [CH2-]C(=O)Nc1cc(C(F)(F)F)c([N+](=O)[O-])o1, 66.3
CC(=O)[N]c1cc(C(F)(F)F)c([N+](=O)[O-])o1: CC(=O)[N-]c1cc(C(F)(F)F)c([N+](=O)[O-])o1, 84.9
[CH2]C(=O)Nc1cc(C2CC2)c(F)o1: [CH2-]C(=O)Nc1cc(C2CC2)c(F)o1, 46.0
CC(=O)[N]c1cc(C2CC2)c(F)o1: CC(=O)[N-]c1cc(C2CC2)c(F)o1, 57.5
[CH2]C(=O)Nc1cc(C2CC2)oc1C(N)=O: [CH2-]C(=O)Nc1cc(C2CC2)oc1C(N)=O, 45.3
CC(=O)[N]c1cc(C2CC2)oc1C(N)=O: CC(=O)[N-]c1cc(C2CC2)oc1C(N)=O, 75.1
CC(=O)Nc1cc(C2CC2)oc1C([NH])=O: CC(=O)Nc1cc(C2CC2)oc1C([NH-])=O, 77.7
[CH2]C(=O)Nc1cc(CN)c(C(F)(F)F)o1: [CH2-]C(=O)Nc1cc(CN)c(C(F)(F)F)o1, 54.0
CC(=O)[N]c1cc(CN)c(C(F)(F)F)o1: CC(=O)[N-]c1cc(CN)c(C(F)(F)F)o1, 68.8
CC(=O)Nc1cc(C[NH])c(C(F)(F)F)o1: CC(=O)Nc1cc(C[NH-])c(C(F)(F)F)o1, 32.9
[CH2]C(=O)Nc1cc(CN)c(C(N)=O)o1: [CH2-]C(=O)Nc1cc(CN)c(C(N)=O)o1, 53.3
CC(=O)[N]c1cc(CN)c(C(N)=O)o1: CC(=O)[N-]c1cc(CN)c(C(N)=O)o1, 67.1
CC(=O)Nc1cc(CN)c(C([NH])=O)o1: CC(=O)Nc1cc(CN)c(C([NH-])=O)o1, 76.1
[CH2]C(=O)Nc1cc(CN)oc1C1CC1: [CH2-]C(=O)Nc1cc(CN)oc1C1CC1, 42.8
CC(=O)[N]c1cc(CN)oc1C1CC1: CC(=O)[N-]c1cc(CN)oc1C1CC1, 54.3
CC(=O)Nc1cc(C[NH])oc1C1CC1: CC(=O)Nc1cc(C[NH-])oc1C1CC1, 27.2